# Enthalpies of isomers, calculated (gas phase, 298.15 K)

## C12H13NO2 (±1 kJ/mol)

isomer: relative enthalpy (kJ/mol)
C=C(C)[C@H]1NC(=O)[C@@H]1Oc1ccccc1: 0
C=C(C)[C@H]1NC(=O)[C@H]1Oc1ccccc1: 4

## C6H10N2O2S (±0.9 kJ/mol)

C/N=C(\CCC#N)S(C)(=O)=O: 0
C/N=C(/CCC#N)S(C)(=O)=O: 14

## C13H18N2O2S2 (±1.2 kJ/mol)

NS(=O)(=O)c1ccccc1/C=N/[C@H]1CCCCSC1: 0
NS(=O)(=O)c1ccccc1/C=N\[C@H]1CCCCSC1: 14

## C13H26 (±1 kJ/mol)

CC(C)[C@@H]1CC[C@@H](C(C)(C)C)CC1: 0
CC(C)[C@@H]1CC[C@H](C(C)(C)C)CC1: 6

## C8H13NO2 (±0.9 kJ/mol)

C=C[C@H](O/C=C/CC)C(N)=O: 0
C=C[C@H](O/C=C\CC)C(N)=O: 2

## C19H31N3OS (±4 kJ/mol)

C=CC1([C@H](C/N=C/[C@]23CCC[C@H]2NCS3)CNC(C)=O)CCCC1: 0
O[C@H](c1cccnc1)[C@@H]1CNCC[C@H](CCC[C@H]2CCCCS2)N1: 8
CCO[C@H](c1nccs1)[C@H]1C[C@H](NC2CCNCC2)[C@@H]2CCC[C@H]12: 13
C#CN1C[C@H]2CCCC[C@@]2(C(C)(C)C)N[C@H]1C(=O)N[C@H]1CCCS1: 117

## C13H12S2 (±1 kJ/mol)

C(=C\[C@H]1C[C@H]1c1cccs1)/c1cccs1: 0
C(=C/[C@H]1C[C@@H]1c1cccs1)/c1cccs1: 1
C(=C/[C@H]1C[C@H]1c1cccs1)/c1cccs1: 3
C(=C\[C@H]1C[C@@H]1c1cccs1)/c1cccs1: 3

## C11H22N4O3 (±1.2 kJ/mol)

CO[C@H]1CO[C@]23CC[C@H](NO)N[C@@H]2CCN[C@]13N: 0
CO[C@H]1CO[C@]23CC[C@H](NO)N[C@H]2CCN[C@]13N: 4
CO[C@H]1CO[C@@]23CC[C@H](NO)N[C@H]2CCN[C@@]13N: 5
CO[C@H]1CO[C@]23CC[C@@H](NO)N[C@@H]2CCN[C@@]13N: 141